Vibrations of OCCCS[C@@H]1CC[C@H](F)C1, C8H15FOS, computed (isolated molecules, harmonic)

Vibrational wavenumbers, cm⁻¹: 23, 44, 51, 95, 146, 175, 207, 258, 334, 348, 363, 401, 420, 485, 517, 541, 670, 690, 783, 837, 847, 853, 866, 923, 930, 950, 972, 1000, 1032, 1036, 1065, 1072, 1109, 1119, 1167, 1186, 1207, 1223, 1244, 1282, 1289, 1294, 1322, 1330, 1351, 1356, 1363, 1381, 1390, 1401, 1448, 1467, 1476, 1481, 1483, 1504, 1514, 2997, 3028, 3046, 3048, 3055, 3062, 3064, 3078, 3098, 3099, 3101, 3118, 3122, 3128, 3733
Zero-point energy: 6.143 eV
Entropy at 298.15 K (vibrations below 60 cm^-1 counted as 60): 454.4 J/(mol K)
Rotational constants (GHz): 1.911, 0.483, 0.455